Bond dissociation enthalpies of CSC(C)=[N+]=[N-] (computed, gas phase, 298.15 K, some bonds left out, ±0.018 eV):

bond: radicals formed | bond dissociation enthalpy (eV)
C-H: [CH2]SC(C)=[N+]=[N-] + hydrogen atom, [H] | 4.136
C-C: CS[C]=[N+]=[N-] + methyl radical, [CH3] | 3.279
C-H: [CH2]C(=[N+]=[N-])SC + hydrogen atom, [H] | 3.196
C-S: methyl radical, [CH3] + CC([S])=[N+]=[N-] | 2.287